Reaction energies (calculated, gas phase, 298.15 K, from a machine-learned potential, ±0.8 kcal/mol)

| reaction | heat of reaction (kcal/mol) |
| --- | --- |
| CC(=O)Oc1cccnc1OC(C)=O + water, O ⇌ acetic acid, CC(=O)O + CC(=O)Oc1ncccc1O | -4.0 |
| CC(=O)Oc1cccnc1OC(C)=O + chlorine, ClCl ⇌ CC(=O)Oc1ncccc1OC(=O)CCl + hydrogen chloride, Cl | -22.6 |
| CC(=O)Oc1cccnc1S + chlorine, ClCl ⇌ CC(=O)Oc1cc(Cl)cnc1S + hydrogen chloride, Cl | -27.5 |
| CC(=O)Oc1cccnc1S + methane, C ⇌ ethane, CC + O=COc1cccnc1S | 10.8 |
| CC(=O)Oc1ncccc1C#N + methane, C ⇌ hydrogen cyanide, C#N + CC(=O)Oc1ncccc1C | 5.6 |
| CC(=O)Oc1ncccc1C#N + nitric acid, O[N+](=O)[O-] ⇌ CC(=O)Oc1nc([N+](=O)[O-])ccc1C#N + water, O | -25.6 |
| CC(=O)Oc1ncccc1C(N)=O + nitric acid, O[N+](=O)[O-] ⇌ CC(=O)Oc1nc([N+](=O)[O-])ccc1C(N)=O + water, O | -27.0 |
| CC(=O)Oc1ncccc1C(N)=O + water, O ⇌ acetic acid, CC(=O)O + NC(=O)c1cccnc1O | -9.3 |
| CC(=O)Oc1ncccc1Cc1ccccc1 + methane, C ⇌ ethane, CC + O=COc1ncccc1Cc1ccccc1 | 10.1 |
| CC(=O)Oc1ncccc1Cc1ccccc1 + chlorine, ClCl ⇌ O=C(CCl)Oc1ncccc1Cc1ccccc1 + hydrogen chloride, Cl | -23.8 |
| CC(=O)Oc1ncccc1Cl + chlorine, ClCl ⇌ O=C(CCl)Oc1ncccc1Cl + hydrogen chloride, Cl | -22.5 |
| CC(=O)Oc1ncccc1Cl + nitric acid, O[N+](=O)[O-] ⇌ CC(=O)Oc1nccc([N+](=O)[O-])c1Cl + water, O | -20.9 |